Calculated positions (bohr), displacements from the relaxed shape (bohr), forces (hartree/bohr, ±0.00018) and work on the way back, half of force times distance (hartree), distorted molecules. Atoms in the order of the SMILES, hydrogens last

**C#C/N=C\C=C/S(C)(=O)=O**

| atom | x (bohr) | y (bohr) | z (bohr) | dx (bohr) | dy (bohr) | dz (bohr) | Fx (hartree/bohr) | Fy (hartree/bohr) | Fz (hartree/bohr) | work (hartree) |
| --- | --- | --- | --- | --- | --- | --- | --- | --- | --- | --- |
| C1 | -5.238 | 1.724 | -6.112 | 0.000 | 0.000 | 0.000 | 0.0005 | 0.0002 | 0.0004 | 0.0000 |
| C2 | -4.008 | 2.567 | -4.380 | 0.000 | 0.000 | 0.000 | -0.0002 | 0.0001 | -0.0002 | 0.0000 |
| N3 | -2.707 | 3.741 | -2.548 | 0.000 | 0.000 | 0.000 | 0.0000 | -0.0004 | -0.0003 | 0.0000 |
| C4 | -1.497 | 2.467 | -0.859 | 0.000 | 0.000 | 0.000 | -0.0002 | 0.0002 | 0.0006 | 0.0000 |
| C5 | -1.416 | -0.289 | -0.799 | 0.000 | 0.000 | 0.000 | 0.0000 | 0.0039 | 0.0014 | 0.0000 |
| C6 | -0.190 | -1.777 | 0.845 | 0.000 | 0.000 | 0.000 | -0.0009 | -0.0099 | 0.0036 | 0.0000 |
| S7 | 1.598 | -0.833 | 3.493 | 0.000 | 0.000 | 0.000 | -0.0334 | -0.0783 | 0.0851 | 0.0000 |
| C8 | 4.718 | -1.507 | 2.532 | 0.000 | 0.000 | 0.000 | 0.0043 | -0.0071 | 0.0054 | 0.0000 |
| O9 | 1.396 | 1.842 | 3.855 | 0.000 | 0.000 | 0.000 | -0.0013 | 0.0073 | 0.0063 | 0.0000 |
| O10 | 0.751 | -3.047 | 6.088 | -0.197 | -0.510 | 0.599 | 0.0343 | 0.0837 | -0.1042 | 0.0559 |
| H11 | -6.313 | 0.986 | -7.635 | 0.000 | 0.000 | 0.000 | -0.0001 | 0.0000 | 0.0000 | 0.0000 |
| H12 | -0.498 | 3.530 | 0.567 | 0.000 | 0.000 | 0.000 | -0.0003 | 0.0003 | -0.0001 | 0.0000 |
| H13 | -2.482 | -1.217 | -2.284 | 0.000 | 0.000 | 0.000 | 0.0010 | -0.0008 | 0.0003 | 0.0000 |
| H14 | -0.289 | -3.814 | 0.677 | 0.000 | 0.000 | 0.000 | 0.0004 | 0.0005 | 0.0015 | 0.0000 |
| H15 | 5.220 | -0.288 | 0.958 | 0.000 | 0.000 | 0.000 | -0.0032 | 0.0014 | -0.0003 | 0.0000 |
| H16 | 4.860 | -3.492 | 2.028 | 0.000 | 0.000 | 0.000 | -0.0004 | -0.0003 | 0.0007 | 0.0000 |
| H17 | 5.899 | -1.104 | 4.168 | 0.000 | 0.000 | 0.000 | -0.0006 | -0.0006 | -0.0001 | 0.0000 |

Sum of the work: 0.0559 hartree. Energy above the relaxed shape: 0.0914 hartree

**BrCC[C@H](Br)c1ccco1**

| atom | x (bohr) | y (bohr) | z (bohr) | dx (bohr) | dy (bohr) | dz (bohr) | Fx (hartree/bohr) | Fy (hartree/bohr) | Fz (hartree/bohr) | work (hartree) |
| --- | --- | --- | --- | --- | --- | --- | --- | --- | --- | --- |
| Br1 | 0.619 | -0.195 | 6.150 | 0.000 | 0.000 | 0.000 | 0.0001 | -0.0003 | -0.0001 | 0.0000 |
| C2 | 1.956 | -1.840 | 3.135 | 0.000 | 0.000 | 0.000 | 0.0013 | -0.0018 | 0.0006 | 0.0000 |
| C3 | -0.102 | -3.138 | 1.629 | 0.000 | 0.000 | 0.000 | 0.0104 | 0.0069 | 0.0080 | 0.0000 |
| C4 | -2.049 | -1.288 | 0.606 | 0.000 | 0.000 | 0.000 | 0.0590 | 0.0436 | 0.0484 | 0.0000 |
| Br5 | -4.321 | -2.989 | -1.031 | 0.310 | 0.232 | 0.223 | -0.0888 | -0.0659 | -0.0643 | 0.0286 |
| C6 | -0.964 | 0.690 | -1.024 | 0.000 | 0.000 | 0.000 | 0.0098 | 0.0126 | 0.0027 | 0.0000 |
| C7 | -1.207 | 3.244 | -1.038 | 0.000 | 0.000 | 0.000 | -0.0001 | -0.0014 | 0.0008 | 0.0000 |
| C8 | 0.363 | 4.146 | -3.046 | 0.000 | 0.000 | 0.000 | 0.0006 | -0.0011 | -0.0014 | 0.0000 |
| C9 | 1.437 | 2.067 | -4.086 | 0.000 | 0.000 | 0.000 | 0.0003 | 0.0021 | -0.0008 | 0.0000 |
| O10 | 0.662 | -0.062 | -2.874 | 0.000 | 0.000 | 0.000 | -0.0011 | -0.0010 | 0.0011 | 0.0000 |
| H11 | 2.888 | -0.358 | 2.066 | 0.000 | 0.000 | 0.000 | -0.0002 | 0.0000 | -0.0001 | 0.0000 |
| H12 | 3.343 | -3.186 | 3.817 | 0.000 | 0.000 | 0.000 | 0.0006 | 0.0002 | 0.0005 | 0.0000 |
| H13 | -1.049 | -4.555 | 2.782 | 0.000 | 0.000 | 0.000 | -0.0006 | 0.0003 | 0.0000 | 0.0000 |
| H14 | 0.792 | -4.108 | 0.042 | 0.000 | 0.000 | 0.000 | -0.0006 | 0.0003 | -0.0006 | 0.0000 |
| H15 | -3.085 | -0.390 | 2.131 | 0.000 | 0.000 | 0.000 | 0.0091 | 0.0058 | 0.0053 | 0.0000 |
| H16 | -2.364 | 4.338 | 0.227 | 0.000 | 0.000 | 0.000 | 0.0004 | -0.0001 | 0.0002 | 0.0000 |
| H17 | 0.653 | 6.069 | -3.631 | 0.000 | 0.000 | 0.000 | -0.0001 | 0.0000 | -0.0001 | 0.0000 |
| H18 | 2.731 | 1.787 | -5.623 | 0.000 | 0.000 | 0.000 | 0.0001 | -0.0001 | -0.0001 | 0.0000 |

Sum of the work: 0.0286 hartree. Energy above the relaxed shape: 0.0236 hartree

**NC[C@H]1CC[C@H](Cc2ccccc2)C1**

| atom | x (bohr) | y (bohr) | z (bohr) | dx (bohr) | dy (bohr) | dz (bohr) | Fx (hartree/bohr) | Fy (hartree/bohr) | Fz (hartree/bohr) | work (hartree) |
| --- | --- | --- | --- | --- | --- | --- | --- | --- | --- | --- |
| N1 | -5.530 | 4.327 | 0.596 | 0.000 | 0.000 | 0.000 | 0.0001 | -0.0007 | -0.0007 | 0.0000 |
| C2 | -5.656 | 1.683 | -0.171 | 0.000 | 0.000 | 0.000 | -0.0001 | 0.0002 | 0.0000 | 0.0000 |
| C3 | -4.359 | -0.225 | 1.565 | 0.000 | 0.000 | 0.000 | -0.0002 | 0.0003 | -0.0003 | 0.0000 |
| C4 | -4.881 | -2.968 | 0.691 | 0.000 | 0.000 | 0.000 | -0.0002 | -0.0003 | 0.0004 | 0.0000 |
| C5 | -2.305 | -4.276 | 0.640 | 0.000 | 0.000 | 0.000 | 0.0002 | -0.0001 | 0.0000 | 0.0000 |
| C6 | -0.503 | -2.145 | -0.086 | 0.000 | 0.000 | 0.000 | 0.0000 | -0.0004 | -0.0001 | 0.0000 |
| C7 | 2.292 | -2.768 | 0.261 | 0.000 | 0.000 | 0.000 | -0.0007 | -0.0002 | 0.0004 | 0.0000 |
| C8 | 3.982 | -0.621 | -0.517 | 0.000 | 0.000 | 0.000 | 0.0002 | 0.0003 | 0.0000 | 0.0000 |
| C9 | 4.476 | -0.175 | -3.069 | 0.000 | 0.000 | 0.000 | 0.0002 | 0.0002 | 0.0013 | 0.0000 |
| C10 | 5.952 | 1.863 | -3.823 | 0.000 | 0.000 | 0.000 | 0.0024 | 0.0033 | -0.0026 | 0.0000 |
| C11 | 6.960 | 3.497 | -2.027 | 0.000 | 0.000 | 0.000 | 0.0406 | 0.0561 | -0.0209 | 0.0000 |
| C12 | 6.486 | 3.071 | 0.521 | 0.000 | 0.000 | 0.000 | 0.0031 | 0.0043 | 0.0006 | 0.0000 |
| C13 | 5.009 | 1.026 | 1.265 | 0.000 | 0.000 | 0.000 | -0.0005 | -0.0009 | -0.0017 | 0.0000 |
| C14 | -1.456 | 0.040 | 1.549 | 0.000 | 0.000 | 0.000 | 0.0002 | 0.0000 | 0.0002 | 0.0000 |
| H15 | -6.316 | 4.543 | 2.324 | 0.000 | 0.000 | 0.000 | -0.0003 | 0.0001 | 0.0006 | 0.0000 |
| H16 | -3.710 | 4.887 | 0.758 | 0.000 | 0.000 | 0.000 | 0.0004 | 0.0003 | -0.0001 | 0.0000 |
| H17 | -7.647 | 1.177 | -0.359 | 0.000 | 0.000 | 0.000 | -0.0001 | 0.0000 | 0.0001 | 0.0000 |
| H18 | -4.834 | 1.527 | -2.062 | 0.000 | 0.000 | 0.000 | 0.0000 | 0.0001 | 0.0001 | 0.0000 |
| H19 | -5.087 | 0.071 | 3.473 | 0.000 | 0.000 | 0.000 | 0.0000 | 0.0000 | 0.0003 | 0.0000 |
| H20 | -6.249 | -3.930 | 1.891 | 0.000 | 0.000 | 0.000 | 0.0002 | 0.0001 | -0.0002 | 0.0000 |
| H21 | -5.669 | -2.933 | -1.219 | 0.000 | 0.000 | 0.000 | 0.0000 | 0.0000 | -0.0001 | 0.0000 |
| H22 | -1.807 | -4.962 | 2.526 | 0.000 | 0.000 | 0.000 | 0.0000 | 0.0001 | -0.0002 | 0.0000 |
| H23 | -2.231 | -5.880 | -0.652 | 0.000 | 0.000 | 0.000 | 0.0000 | 0.0001 | 0.0001 | 0.0000 |
| H24 | -0.826 | -1.672 | -2.077 | 0.000 | 0.000 | 0.000 | 0.0001 | 0.0000 | 0.0002 | 0.0000 |
| H25 | 2.626 | -3.238 | 2.246 | 0.000 | 0.000 | 0.000 | 0.0000 | 0.0001 | -0.0004 | 0.0000 |
| H26 | 2.751 | -4.447 | -0.849 | 0.000 | 0.000 | 0.000 | 0.0002 | -0.0001 | 0.0001 | 0.0000 |
| H27 | 3.704 | -1.444 | -4.477 | 0.000 | 0.000 | 0.000 | 0.0001 | 0.0003 | 0.0000 | 0.0000 |
| H28 | 6.318 | 2.174 | -5.808 | 0.000 | 0.000 | 0.000 | -0.0001 | -0.0002 | 0.0001 | 0.0000 |
| H29 | 8.338 | 5.398 | -2.726 | 0.231 | 0.317 | -0.116 | -0.0457 | -0.0630 | 0.0233 | 0.0166 |
| H30 | 7.268 | 4.326 | 1.932 | 0.000 | 0.000 | 0.000 | -0.0003 | -0.0005 | -0.0003 | 0.0000 |
| H31 | 4.650 | 0.700 | 3.252 | 0.000 | 0.000 | 0.000 | 0.0002 | 0.0003 | 0.0002 | 0.0000 |
| H32 | -0.694 | -0.181 | 3.459 | 0.000 | 0.000 | 0.000 | -0.0001 | 0.0000 | -0.0003 | 0.0000 |
| H33 | -0.823 | 1.877 | 0.860 | 0.000 | 0.000 | 0.000 | 0.0001 | 0.0001 | 0.0001 | 0.0000 |

Sum of the work: 0.0166 hartree. Energy above the relaxed shape: 0.0202 hartree

**CS(=O)(=O)OCc1ccco1**

| atom | x (bohr) | y (bohr) | z (bohr) | dx (bohr) | dy (bohr) | dz (bohr) | Fx (hartree/bohr) | Fy (hartree/bohr) | Fz (hartree/bohr) | work (hartree) |
| --- | --- | --- | --- | --- | --- | --- | --- | --- | --- | --- |
| C1 | -3.606 | -2.481 | 1.590 | 0.018 | -0.025 | -0.022 | 0.0004 | 0.0160 | 0.0148 | 0.0004 |
| S2 | -3.578 | 0.620 | 3.049 | 0.022 | 0.081 | 0.001 | 0.0437 | -0.1071 | 0.0691 | 0.0038 |
| O3 | -5.009 | 2.147 | 1.553 | 0.011 | -0.095 | 0.034 | -0.0485 | 0.0706 | -0.0561 | 0.0046 |
| O4 | -4.146 | 0.249 | 5.671 | -0.008 | 0.008 | 0.014 | 0.0070 | 0.0092 | -0.0162 | 0.0001 |
| O5 | -0.639 | 1.304 | 2.943 | 0.064 | 0.011 | 0.021 | -0.0203 | 0.0019 | 0.0035 | 0.0006 |
| C6 | 0.181 | 2.732 | 0.806 | -0.055 | -0.011 | 0.015 | 0.0288 | 0.0133 | 0.0012 | 0.0009 |
| C7 | 1.763 | 1.166 | -0.884 | -0.044 | -0.011 | 0.018 | -0.0247 | -0.0065 | -0.0058 | -0.0005 |
| C8 | 4.245 | 0.859 | -1.159 | -0.099 | -0.048 | 0.007 | 0.0569 | 0.0148 | 0.0138 | 0.0031 |
| C9 | 4.688 | -0.951 | -3.133 | -0.032 | -0.051 | 0.007 | 0.0196 | 0.0018 | -0.0046 | 0.0004 |
| C10 | 2.361 | -1.594 | -3.913 | -0.019 | -0.007 | 0.005 | -0.0055 | -0.0037 | 0.0033 | -0.0001 |
| O11 | 0.507 | -0.405 | -2.562 | -0.066 | -0.064 | 0.020 | 0.0110 | 0.0048 | -0.0022 | 0.0005 |
| H12 | -2.393 | -3.746 | 2.617 | -0.016 | -0.058 | -0.060 | 0.0068 | -0.0013 | 0.0044 | 0.0001 |
| H13 | -5.509 | -3.180 | 1.697 | 0.053 | -0.048 | -0.005 | -0.0097 | 0.0010 | 0.0018 | 0.0003 |
| H14 | -3.047 | -2.318 | -0.339 | -0.042 | -0.055 | -0.005 | 0.0055 | 0.0027 | -0.0123 | 0.0002 |
| H15 | 1.376 | 4.247 | 1.607 | -0.009 | 0.016 | -0.006 | -0.0058 | -0.0072 | -0.0060 | 0.0000 |
| H16 | -1.376 | 3.601 | -0.180 | -0.013 | 0.031 | 0.019 | -0.0065 | -0.0007 | -0.0015 | 0.0000 |
| H17 | 5.797 | 1.849 | -0.099 | 0.034 | -0.028 | -0.018 | -0.0243 | -0.0113 | -0.0115 | 0.0002 |
| H18 | 6.531 | -1.607 | -3.946 | 0.048 | -0.023 | -0.067 | -0.0252 | 0.0086 | 0.0126 | 0.0011 |
| H19 | 1.793 | -2.883 | -5.331 | 0.088 | -0.012 | 0.007 | -0.0090 | -0.0070 | -0.0082 | 0.0004 |

Sum of the work: 0.0160 hartree. Energy above the relaxed shape: 0.0159 hartree

**[SiH3][C@H]1C[C@H]1[C@@H]1CO1**

| atom | x (bohr) | y (bohr) | z (bohr) | dx (bohr) | dy (bohr) | dz (bohr) | Fx (hartree/bohr) | Fy (hartree/bohr) | Fz (hartree/bohr) | work (hartree) |
| --- | --- | --- | --- | --- | --- | --- | --- | --- | --- | --- |
| Si1 | 2.068 | -1.965 | 3.303 | 0.000 | 0.000 | 0.000 | -0.0139 | -0.0143 | 0.0264 | 0.0000 |
| C2 | 2.165 | -0.762 | 0.173 | -0.375 | -0.154 | 0.063 | 0.1477 | 0.0562 | -0.0089 | 0.0323 |
| C3 | 1.355 | -1.809 | -2.203 | 0.000 | 0.000 | 0.000 | -0.0297 | -0.0269 | -0.0224 | 0.0000 |
| C4 | 0.495 | 0.752 | -1.364 | 0.000 | 0.000 | 0.000 | -0.0405 | 0.0109 | -0.0077 | 0.0000 |
| C5 | -2.077 | 1.053 | -0.297 | 0.000 | 0.000 | 0.000 | -0.0094 | 0.0032 | -0.0104 | 0.0000 |
| C6 | -3.827 | 2.946 | -1.287 | 0.000 | 0.000 | 0.000 | -0.0022 | -0.0014 | 0.0008 | 0.0000 |
| O7 | -2.549 | 3.344 | 1.063 | 0.000 | 0.000 | 0.000 | 0.0021 | -0.0001 | 0.0005 | 0.0000 |
| H8 | 2.121 | 0.010 | 5.271 | 0.000 | 0.000 | 0.000 | 0.0009 | 0.0009 | -0.0022 | 0.0000 |
| H9 | -0.381 | -3.300 | 3.422 | 0.000 | 0.000 | 0.000 | -0.0011 | -0.0033 | 0.0062 | 0.0000 |
| H10 | 4.101 | -3.804 | 3.827 | 0.000 | 0.000 | 0.000 | 0.0007 | 0.0013 | -0.0029 | 0.0000 |
| H11 | 4.412 | 0.158 | -0.211 | 0.000 | 0.000 | 0.000 | -0.0594 | -0.0270 | 0.0190 | 0.0000 |
| H12 | 2.476 | -1.943 | -3.903 | 0.000 | 0.000 | 0.000 | 0.0054 | -0.0001 | 0.0058 | 0.0000 |
| H13 | 0.071 | -3.371 | -1.899 | 0.000 | 0.000 | 0.000 | -0.0067 | 0.0000 | -0.0100 | 0.0000 |
| H14 | 1.128 | 2.349 | -2.473 | 0.000 | 0.000 | 0.000 | 0.0052 | -0.0001 | 0.0057 | 0.0000 |
| H15 | -2.880 | -0.612 | 0.591 | 0.000 | 0.000 | 0.000 | 0.0006 | -0.0002 | 0.0001 | 0.0000 |
| H16 | -3.209 | 4.158 | -2.816 | 0.000 | 0.000 | 0.000 | 0.0001 | 0.0002 | -0.0001 | 0.0000 |
| H17 | -5.846 | 2.649 | -1.134 | 0.000 | 0.000 | 0.000 | 0.0003 | 0.0007 | 0.0000 | 0.0000 |

Sum of the work: 0.0323 hartree. Energy above the relaxed shape: 0.0369 hartree